Bonds broken and formed (calculated, isolated molecules, 298.15 K, bond dissociation enthalpies in kJ/mol, ±2 kJ/mol)

COCOC(=O)C(N)N + O → COCOO + NC(N)C=O; broken O-C in COCOC(=O)C(N)N 400.4, O-H in O 496.4; formed O-O in COCOO 182.6, C-H in NC(N)C=O 374.5; ΔH 896.8 - 557.1 = 339.7 kJ/mol